## Reaction thermochemistry, calculated (isolated molecules, 298.15 K, machine-learned potential, ±2 kJ/mol)

reaction: ΔH (kJ/mol)
- CC(C)(C)C=[N+]=[N-] + C (methane) → CC(C)C (isobutane) + CC=[N+]=[N-]: 21.6
- CC(C)(C)C=[N+]=[N-] + ClCl (chlorine) → CC(C)(C=[N+]=[N-])CCl + Cl (hydrogen chloride): -120.7
- CC(C)(C)C=[N+]=[N-] + C (methane) → CC (ethane) + CC(C)C=[N+]=[N-]: 21.8
- CC(C)(C)C=[N+]=[N-] + O (water) → CC(C)(C)CO + N#N (nitrogen): -241.3